Computed positions (nm) and forces (kJ/mol/nm, ±9), distorted molecules. Atoms in the order of the SMILES, hydrogens last

## Cl[C@@H]1N[C@H]1[C@H]1CO1

Energy above the relaxed shape: 699.8 kJ/mol

atom x y z Fx Fy Fz
Cl1 -0.2120 0.2354 -0.0864 439 -1523 -466
C2 -0.1305 0.0578 -0.0541 7381 13302 4157
N3 -0.0745 0.0861 0.0897 -4007 -5437 1961
C4 0.0058 0.0741 -0.0205 4315 -2573 -1327
C5 0.0933 -0.0703 -0.0492 -4197 16621 -13040
C6 0.1320 -0.1273 0.0518 10147 -2702 14212
O7 0.0230 -0.1637 -0.0041 -7869 -7486 -1193
H8 -0.1984 0.0064 -0.0772 -8542 -8230 -3017
H9 -0.1019 -0.0211 0.1237 1189 2766 -183
H10 0.0668 0.1627 -0.0176 78 390 -1610
H11 0.1269 -0.0342 -0.1519 159 -2190 930
H12 0.2231 -0.1820 0.0151 -336 -477 2190
H13 0.1136 -0.0595 0.1604 1243 -2460 -2615

## C#CC/C=C\[C@@H]1C[C@H]1B(O)O

Energy above the relaxed shape: 26.6 kJ/mol

atom x y z Fx Fy Fz
C1 0.4040 0.0144 -0.2453 125 -25 133
C2 0.3300 -0.0230 -0.1567 344 -47 -609
C3 0.2351 -0.0710 -0.0548 532 1125 40
C4 0.2006 0.0451 0.0387 -357 -939 -172
C5 0.0760 0.0858 0.0661 481 49 -270
C6 -0.0489 0.0369 0.0043 -31 1007 283
C7 -0.1605 0.1386 -0.0123 165 -501 -137
C8 -0.1705 0.0295 0.0936 576 1714 2039
B9 -0.2668 -0.0858 0.0799 -1448 -1550 -625
O10 -0.3352 -0.1508 0.1832 236 -263 -2820
O11 -0.2914 -0.1329 -0.0484 1139 1369 750
H12 0.4749 0.0458 -0.3205 -502 -161 469
H13 0.1492 -0.1109 -0.1072 -229 -118 153
H14 0.2836 -0.1497 0.0024 -83 -160 20
H15 0.2856 0.0886 0.0897 -93 105 -39
H16 0.0667 0.1679 0.1366 -202 -32 16
H17 -0.0434 -0.0379 -0.0715 83 -298 -273
H18 -0.1406 0.2413 0.0202 -162 -544 -132
H19 -0.2252 0.1241 -0.0983 173 221 121
H20 -0.1515 0.0717 0.1973 -197 -713 -1211
H21 -0.3164 -0.1113 0.2637 429 925 2268
H22 -0.3506 -0.2048 -0.0478 -980 -1165 -1

## NC(=O)C(=C=O)CCO

Energy above the relaxed shape: 48.8 kJ/mol

atom x y z Fx Fy Fz
N1 -0.1449 0.2053 -0.0750 74 -67 80
C2 -0.0994 0.0977 -0.0043 -381 194 57
O3 -0.1700 0.0413 0.0779 95 -21 -62
C4 0.0367 0.0501 -0.0346 382 38 -419
C5 0.0942 0.0912 -0.1465 3031 2150 -5855
O6 0.1498 0.1310 -0.2540 -3217 -2286 6219
C7 0.1089 -0.0499 0.0536 79 -2 73
C8 0.0499 -0.1910 0.0526 -39 -25 9
O9 -0.0596 -0.2067 0.1394 5 16 -9
H10 -0.2346 0.2405 -0.0465 -12 -6 6
H11 -0.0802 0.2718 -0.1131 27 -17 -42
H12 0.2129 -0.0551 0.0209 -18 10 -13
H13 0.1091 -0.0128 0.1563 -16 9 -27
H14 0.1263 -0.2608 0.0871 -4 33 -9
H15 0.0240 -0.2184 -0.0502 -2 -5 -18
H16 -0.1178 -0.1304 0.1265 -2 -22 9